## Geometry (calculated, isolated molecules, Å, at the energy minimum)

27
C13H10N4
N 1.164 -3.111 -1.799
C -0.383 -1.603 -2.479
H -3.365 0.562 -0.418
C -1.888 -0.124 -2.643
C -2.293 0.518 -0.279
C 2.413 1.416 1.779
H -0.622 0.957 3.214
C 0.029 -1.762 -0.121
H 3.459 1.496 2.037
N 0.499 -2.544 -2.797
N -1.181 -0.920 -3.387
C 0.118 1.113 2.439
N -1.615 -0.199 -1.287
H -2.631 0.568 -3.006
C 1.463 1.209 2.773
C -0.294 1.202 1.106
H 1.525 -3.271 0.201
H -2.411 1.505 1.515
C 0.931 -2.739 -0.528
C -0.646 -1.170 -1.166
H 2.743 1.706 -0.323
H 0.364 1.523 -0.916
C -1.724 1.085 0.791
H 1.767 1.125 3.807
H -0.102 -1.501 0.918
C 0.668 1.425 0.117
C 2.011 1.533 0.453
SMILES: C(=C/n1cnc2nnccc21)/c1ccccc1

33
C15H9N9
C -1.907 -2.587 0.413
N 5.743 0.081 -1.754
C -3.945 -0.458 2.153
C 0.327 0.846 -1.515
H -3.653 2.835 3.830
N -3.762 -1.608 1.485
C -2.733 0.267 2.154
N -2.485 -1.513 1.119
H -2.474 -3.493 0.551
C 1.749 0.683 -1.575
N 6.004 1.300 -2.174
H -1.551 -0.019 -1.076
C 4.390 0.117 -1.637
C 2.309 -0.599 -1.214
C 2.587 1.713 -1.985
C 0.067 -1.431 -0.720
N 5.022 2.160 -2.359
N -2.578 1.468 2.750
C -0.481 -0.161 -1.102
C -3.685 1.878 3.326
H 6.955 1.577 -2.355
C 1.415 -1.636 -0.806
C -0.790 -2.555 -0.324
N 3.615 -0.892 -1.241
N -1.802 -0.436 1.488
H -0.480 -3.526 -0.690
H 2.199 2.683 -2.265
C -4.915 1.143 3.325
H -5.774 1.568 3.828
C 3.945 1.414 -2.014
H -0.092 1.799 -1.810
N -5.077 -0.027 2.748
H 1.856 -2.591 -0.554
SMILES: C(=C/n1nc2nccnc2n1)/c1ccc2cc3n[nH]nc3nc2c1

43
C14H21N5S3
H -4.420 -0.490 -1.269
H 1.698 3.473 2.222
C 1.408 1.843 0.750
N 0.284 -0.310 2.457
H -0.714 1.690 0.867
H -2.019 -4.346 -1.485
C -2.263 -0.383 -1.086
H 1.383 -1.369 -2.284
H 3.368 -0.391 -2.193
C -2.080 -3.303 -1.791
S 2.858 1.852 -1.711
H 0.219 1.816 -2.018
H -0.202 -1.960 5.100
C 2.579 2.451 -0.020
H 2.811 -0.226 -0.527
H -0.882 -2.578 -0.152
H -2.083 -3.273 -2.882
H 3.493 2.309 0.557
C 0.164 -0.172 -1.183
C 2.602 0.059 -1.565
C -1.007 -1.034 -1.646
C 1.055 1.854 3.281
S -2.069 1.365 -1.529
H 1.082 2.366 4.229
C -3.531 -0.983 -1.659
H 0.022 -2.937 -1.623
C -0.269 1.318 -1.187
C 0.032 -1.221 4.357
N -0.082 -1.429 3.028
H -1.060 -0.957 -2.738
N 1.312 -0.384 -2.059
S -3.679 -2.722 -1.181
C -0.906 -2.500 -1.242
N 0.462 -0.006 4.651
H 1.578 0.774 0.852
C 0.013 2.045 0.134
H -2.279 -0.485 0.003
H 2.431 3.526 -0.141
H -3.534 -0.890 -2.746
H -0.174 3.114 0.001
N 0.609 0.523 3.440
C 1.405 2.433 2.131
H 0.385 -0.462 -0.146
SMILES: C(=C/n1ncnn1)/[C@@H]1CSCN[C@@H]2[C@H]3CCSC[C@@H]3S[C@H]2C1